## Enthalpies of homolysis of CC([SiH3])OO (computed, isolated molecules, 298.15 K, some bonds left out, from a machine-learned potential, ±0.017 eV)

{"bond": "C-O", "radicals_formed": "C[CH][SiH3] + [O]O", "enthalpy_of_homolysis_ev": 2.807}
{"bond": "O-O", "radicals_formed": "CC([O])[SiH3] + [OH]", "enthalpy_of_homolysis_ev": 1.588}
{"bond": "C-H", "radicals_formed": "[CH2]C([SiH3])OO + [H]", "enthalpy_of_homolysis_ev": 4.327}
{"bond": "Si-H", "radicals_formed": "CC([SiH2])OO + [H]", "enthalpy_of_homolysis_ev": 4.003}
{"bond": "O-H", "radicals_formed": "CC([SiH3])O[O] + [H]", "enthalpy_of_homolysis_ev": 3.692}